Computed reaction energies (isolated molecules, 298.15 K, ±0.8 kcal/mol)

reaction: ΔH (kcal/mol), Gibbs energy of reaction (kcal/mol)
COC(=O)c1cccc(OCBr)c1 + ClCl -> O=C(OCCl)c1cccc(OCBr)c1 + Cl: -28.1, -27.1
CN(C)c1ccc2nc(N)[nH]c2c1 + ClCl -> CN(CCl)c1ccc2nc(N)[nH]c2c1 + Cl: -34.4, -33.4
NC(=O)N(C(=O)COCc1cnc2ccccc2n1)c1nnno1 + ClCl -> NC(=O)N(C(=O)COCc1cnc2c(Cl)cccc2n1)c1nnno1 + Cl: -23.9, -24.0